A distorted molecule: computed forces (eV/Å, ±0.009) and positions (Å); atoms in the order of the SMILES, hydrogens last

**N[C@H](C(=O)NC[N+](=O)[O-])c1ccc(F)cc1**

Energy above the relaxed shape: 2.654 eV

atom  Fx (eV/Å)  Fy (eV/Å)  Fz (eV/Å)  x (Å)   y (Å)   z (Å)
N1    0.065      -0.048     -0.150     -1.126  1.752   0.253
C2    -0.594     -0.201     -0.126     0.207   1.180   0.087
C3    4.443      0.684      -0.685     0.276   0.403   -1.226
O4    2.892      1.113      0.178      1.311   0.263   -1.843
N5    -11.544    2.745      9.488      -0.669  -0.257  -1.762
C6    1.495      -2.263     -5.582     -1.035  -0.675  -2.914
N7    -0.121     0.072      -0.278     -1.288  0.419   -3.954
O8    0.041      0.052      0.145      -1.408  1.568   -3.573
O9    -0.070     0.042      0.006      -1.364  0.030   -5.105
C10   -0.040     -0.053     0.024      0.550   0.237   1.220
C11   0.066      -0.001     -0.004     1.888   -0.047  1.484
C12   0.028      0.032      -0.028     2.242   -0.940  2.487
C13   0.002      -0.028     0.033      1.234   -1.539  3.221
F14   -0.007     0.015      -0.016     1.567   -2.398  4.197
C15   -0.023     -0.005     0.007      -0.103  -1.282  2.986
C16   0.004      0.023      -0.029     -0.441  -0.391  1.973
H17   -0.056     -0.023     0.039      -1.209  2.170   1.171
H18   -0.004     -0.011     0.012      -1.271  2.488   -0.428
H19   0.005      -0.059     -0.138     1.001   1.926   0.010
H20   3.598      -1.630     -1.845     -1.727  0.186   -1.127
H21   -0.017     0.085      0.407      -1.877  -1.351  -3.018
H22   -0.116     -0.533     -1.452     -0.112  -1.147  -3.234
H23   -0.019     -0.013     0.003      2.660   0.427   0.892
H24   -0.023     0.007      -0.003     3.275   -1.170  2.704
H25   0.008      0.003      -0.004     -0.857  -1.773  3.582
H26   -0.011     -0.006     -0.001     -1.481  -0.185  1.767